Proton affinities of O=C1OC(Cc2ccccc2)CC1F (computed, gas phase, 298.15 K, ±2 kJ/mol):

ion formed	atom	proton affinity (kJ/mol)
[OH+]=C1OC(Cc2ccccc2)CC1F	O	840
O=C1[OH+]C(Cc2ccccc2)CC1F	O	767